# Calculated proton affinities (isolated molecules, 298.15 K, ±0.5 kcal/mol)

## CSCC(N)CC(=O)O

ion formed	atom	proton affinity (kcal/mol)
CSCC([NH3+])CC(=O)O	N	226.6
C[SH+]CC(N)CC(=O)O	S	206.5

## CSCC(N)CC(C)C

ion formed	atom	proton affinity (kcal/mol)
CSCC([NH3+])CC(C)C	N	225.9
C[SH+]CC(N)CC(C)C	S	208.5